# Electron affinities of radicals (calculated, isolated molecules, 298.15 K, ±0.5 kcal/mol)

radical                anion                   electron affinity (kcal/mol)
C=C[N]C(N)C=C          C=C[N-]C(N)C=C          35.2
C=CNC([NH])C=C         C=CNC([NH-])C=C         32.6
[NH]Cc1cccc(C(=O)O)c1  [NH-]Cc1cccc(C(=O)O)c1  27.7
NCc1cccc(C([O])=O)c1   NCc1cccc(C(=O)[O-])c1   84.4
NCc1ncccc1[S]          NCc1ncccc1[S-]          64.7